Calculated geometry (gas phase, Å, at the energy minimum):

22
C8H9N3O2
N 0.8289 0.8295 -1.3049
H 0.5989 1.7434 -0.9549
O -0.9925 -0.3788 -0.4524
N -2.6708 -1.3664 2.6523
H 0.4979 -0.7927 3.6995
H -1.7554 -1.5055 4.4780
H 1.6691 2.8266 -2.6636
H 0.6066 2.1795 -3.9201
O 1.5412 -0.3949 -3.0788
C 0.4423 -0.2765 -0.5133
C -1.3132 -0.7073 0.8374
H 0.8426 -1.1733 -0.9882
C 1.3051 0.6883 -2.5872
N 0.8482 -0.1103 0.8817
C -2.5320 -1.0864 1.3418
C 1.5012 1.9837 -3.3304
C -0.2021 -0.5875 1.6630
H 1.7772 -0.4353 1.0951
C -1.6011 -1.2616 3.4351
H -3.4061 -1.1798 0.7129
H 2.3406 1.8732 -4.0089
C -0.3267 -0.8678 3.0061
SMILES: CC(=O)N[C@H]1Nc2ccncc2O1

34
C9H18BNO4S
H 2.6504 0.8190 -1.1344
H -0.7167 -1.3137 -3.7557
C -1.0460 -1.8273 2.2190
C 2.3509 1.1059 -0.1275
H 2.6492 2.1410 0.0416
H 0.8146 0.5130 3.4000
C 0.0525 1.8710 -0.8692
H -0.8974 1.9560 2.7822
H -0.5683 0.9223 -4.1707
H -1.0130 1.7865 -0.6411
H 0.6243 -0.9480 -2.6784
O -0.5831 2.0093 1.8776
H -1.6716 -3.0697 3.8209
C -0.9041 -3.0745 3.0532
H -0.9760 -3.9850 2.4629
C 0.2598 1.7065 -2.3778
C -0.6808 0.7408 -3.0988
O 0.6075 -0.4535 -0.2625
O -1.3923 -0.7611 2.7031
H -1.3297 -0.1047 0.3460
B 0.4564 1.1771 1.5964
H 0.1148 2.6865 -2.8364
H 2.8783 0.4723 0.5815
H -1.7185 0.9769 -2.8524
C 0.8506 0.9537 0.0588
S -1.4033 -1.5729 -1.5896
H 0.3202 2.8901 -0.5801
N -0.7457 -1.9819 0.9013
H 0.0702 -3.0506 3.5402
C -0.4285 -0.7491 -2.8678
H -0.4247 -2.8770 0.5749
H 1.2920 1.4262 -2.5975
O 1.2022 0.5132 2.5232
C -0.6942 -0.8985 -0.0429
SMILES: CC(=O)N[C@H]1O[C@](C)(B(O)O)CCCCS1

34
C9H18BNO4S
H -0.0233 0.1919 -2.6728
H -2.6393 1.0889 -0.2241
C -1.1730 -0.1277 2.7028
H 0.0940 -1.6536 3.5689
B -1.9125 -1.3175 -1.2807
N 2.3253 0.1182 -0.3261
C -1.7475 0.7151 0.2826
C 1.1104 0.0162 0.4245
H -1.7473 -0.3350 3.6080
H -3.0497 0.5138 1.9488
H -0.6875 0.8371 2.8670
O 0.1552 -0.7908 -0.2011
C -0.1141 -1.2307 2.5857
C -1.0044 -0.1150 -0.7658
O -1.4823 -2.6031 -1.2115
H 0.7483 1.0311 0.5589
S 1.5293 -0.7282 2.0263
C 4.1205 1.2158 -1.5274
O -3.1341 -1.0295 -1.8043
O 2.1796 2.3494 -0.7062
H 4.9062 1.4216 -0.8014
H -2.5436 -1.0224 1.3013
H -0.6062 -2.6162 -0.8113
C -0.5839 0.7697 -1.9375
H -0.4682 -2.0401 1.9496
C -2.1836 -0.0196 1.5535
H -1.1667 1.6037 0.5491
C 2.7867 1.3025 -0.8306
H 4.1596 1.9773 -2.2996
H 2.8757 -0.7156 -0.4368
H 4.2987 0.2348 -1.9631
H -1.4695 1.1766 -2.4243
H 0.0394 1.6001 -1.6017
H -3.5923 -1.8188 -2.1006
SMILES: CC(=O)N[C@H]1O[C@@](C)(B(O)O)CCCCS1

23
C6H11FN2O3
C -1.5543 1.3117 1.4535
C 2.0359 -0.9027 -1.1311
C 1.3809 0.1119 -2.0379
H 0.6727 -2.5779 -1.0700
H 1.7305 -1.5317 1.4341
H -3.1452 2.6411 0.8528
O -0.2383 -0.9727 -0.2996
C 0.0157 0.3844 -0.1430
O 0.5132 0.9455 -1.3488
H 2.6318 -0.3659 -0.3901
H -3.0216 2.3250 2.6007
N -1.1817 1.0723 0.1576
C 0.9747 -1.7488 -0.4368
H 2.7104 -1.5353 -1.7016
H -3.6705 1.0898 1.5134
F 0.6799 -0.5668 -3.0223
H -1.8489 1.1670 -0.5881
H 0.7824 -2.8477 1.2450
H 2.0924 0.7491 -2.5568
N 1.4789 -2.2725 0.7921
O -0.8224 1.0721 2.3936
H 0.7199 0.5628 0.6718
C -2.9365 1.8892 1.6115
SMILES: CC(=O)N[C@H]1O[C@H](N)C[C@@H](F)O1

23
C6H11FN2O3
C 0.0971 -0.8996 2.7920
H 1.5730 0.6190 2.4195
H 2.1593 -1.0316 2.2070
C -0.2836 -0.3180 -1.9374
N -0.5229 -0.9466 1.5647
H -0.1623 1.6536 -2.7882
N -0.9326 -0.9612 -3.0214
C -0.0641 -0.3037 0.3975
H -0.7164 -1.9477 -3.0386
C 1.5166 -0.3945 2.8139
C -0.0367 1.7961 -0.6550
H 1.0193 -0.4007 0.2968
O -0.7183 -0.8848 -0.6796
H -0.3781 2.8162 -0.5034
H 1.8611 -0.4105 3.8413
O -0.4826 -1.2783 3.7879
H -1.5068 -1.1651 1.5903
H 0.7936 -0.4874 -2.0189
F 1.3511 1.8452 -0.7676
O -0.3725 1.0906 0.4856
H -1.6703 1.3034 -1.9234
H -1.9360 -0.8596 -2.9479
C -0.5881 1.1651 -1.9151
SMILES: CC(=O)N[C@H]1O[C@@H](N)C[C@H](F)O1